Geometry and vibrations of CO[C@@H]1COC(=O)[C@H]1c1ccc(F)cc1, C11H11FO3, calculated (isolated molecules, Å, at the energy minimum)

26
CO[C@@H]1COC(=O)[C@H]1c1ccc(F)cc1 C11H11FO3
C -2.2177 -0.1199 -1.4637
O -1.7154 1.2052 -1.4279
C -0.9666 1.4820 -0.2791
C -0.7857 2.9880 -0.1704
O 0.4004 3.1750 0.6122
C 1.1697 2.0577 0.5764
O 2.2087 1.9775 1.1570
C 0.4879 0.9980 -0.2862
C 0.7565 -0.4057 0.1657
C 1.2754 -1.3484 -0.7178
C 1.5029 -2.6606 -0.3165
C 1.2050 -3.0092 0.9867
F 1.4190 -4.2730 1.3858
C 0.6995 -2.0986 1.8976
C 0.4805 -0.7937 1.4772
H -2.8683 -0.1848 -2.3300
H -1.4143 -0.8520 -1.5556
H -2.7925 -0.3397 -0.5603
H -1.4764 1.0917 0.6106
H -1.6036 3.4927 0.3331
H -0.6433 3.4134 -1.1639
H 0.8659 1.1414 -1.3036
H 1.5059 -1.0576 -1.7342
H 1.9065 -3.4001 -0.9914
H 0.4955 -2.4106 2.9107
H 0.1044 -0.0688 2.1876

Vibrational wavenumbers, cm⁻¹: 33, 44, 59, 92, 128, 164, 184, 196, 247, 287, 352, 389, 422, 432, 437, 473, 528, 573, 578, 644, 652, 703, 732, 818, 828, 840, 871, 916, 944, 958, 974, 1023, 1035, 1085, 1100, 1111, 1124, 1161, 1180, 1184, 1186, 1208, 1224, 1231, 1266, 1270, 1297, 1324, 1340, 1369, 1381, 1421, 1454, 1486, 1502, 1518, 1529, 1556, 1645, 1662, 1854, 2997, 3016, 3040, 3070, 3086, 3151, 3152, 3178, 3181, 3218, 3218
Zero-point energy: 128.0 kcal/mol
Entropy at 298.15 K (vibrations below 60 cm^-1 counted as 60): 480.5 J/(mol K)
Rotational constants (GHz): 1.042, 0.387, 0.317